**Isomers (calculated, gas phase, 298.15 K)**

**C11H19N5O3S (±0.3 kcal/mol)**

isomer: enthalpy above the lowest of these (kcal/mol)
CC(=O)N[C@H]1CC[C@@H]([C@H](O)c2nnno2)CCN[C@@H]1S: 0.0
CC(=O)N[C@H]1CC[C@H]([C@@H](O)c2nnno2)CCN[C@H]1S: 0.7
CC(=O)N[C@H]1CC[C@H]([C@H](O)c2nnno2)CCN[C@@H]1S: 1.1
CC(=O)N[C@H]1CC[C@H]([C@H](O)c2nnno2)CCN[C@H]1S: 2.6

**C6H9NO (±0.18 kcal/mol)**

CC/C=C/C=N/C=O: 0.0
CC/C=C/C=N\C=O: 1.7
CC/C=C\C=N\C=O: 2.1
CC/C=C\C=N/C=O: 4.1

**C13H19NOS2 (±0.3 kcal/mol)**

Cc1ccoc1CS[C@H]1C[C@@H]2CCNC[C@@H]2S1: 0.0
Cc1ccoc1CS[C@H]1C[C@H]2CCNC[C@@H]2S1: 0.2
Cc1ccoc1CS[C@H]1C[C@H]2CCNC[C@H]2S1: 0.2
Cc1ccoc1CS[C@H]1C[C@@H]2CCNC[C@H]2S1: 1.0

**C11H7N5S (±0.7 kcal/mol)**

c1cc2cc(Sc3ncncn3)ccc2nn1: 0.0
C(=C\c1cccc2nccnc12)/c1nnsn1: 0.3
C(=N\c1cnsc1)/c1cncc2ccnnc12: 17.9
C(=N\c1nncs1)/c1cnnc2ccccc12: 22.5
c1ccc(/N=N/c2cc3cnsc3nn2)cc1: 31.8

**C5H5N3O (±0.4 kcal/mol)**

NC(=O)c1ccnnc1: 0.0
O/N=C\c1ncccn1: 26.9
O/N=C/c1cncnc1: 27.5

**C13H17N (±0.2 kcal/mol)**

c1ccc2c(c1)CC[C@H]1CNCC[C@H]21: 0.0
c1ccc2c(c1)CC[C@H]1CNCC[C@@H]21: 0.6

**C11H18N2Si (±0.2 kcal/mol)**

C[Si](C)(C)[C@H]1N[C@@H]1c1ccc(N)cc1: 0.0
C[Si](C)(C)[C@H]1N[C@H]1c1ccc(N)cc1: 1.6

**C4H8N2O (±0.3 kcal/mol)**

C[C@](N)(O)CC#N: 0.0
N/C=C\C(=O)CN: 7.4
CC[C@](N)(O)C#N: 7.5
C[C@](O)(C#N)CN: 7.6
C[C@](N)(C#N)CO: 9.2
CO[C@](C)(N)C#N: 17.5
COC[C@H](N)C#N: 23.9
CO/C=C/C=N/N: 49.9